## Computed electron affinities of radicals (gas phase, 298.15 K, from a machine-learned potential, ±2 kJ/mol)

radical	anion	electron affinity (kJ/mol)
[NH]Cc1ccc2cccc(C(=O)O)c2c1	[NH-]Cc1ccc2cccc(C(=O)O)c2c1	126.0
NCc1ccc2cccc(C([O])=O)c2c1	NCc1ccc2cccc(C(=O)[O-])c2c1	356.0
[CH2]S(=O)(=O)CC#N	[CH2-]S(=O)(=O)CC#N	277.9
CS(=O)(=O)[CH]C#N	CS(=O)(=O)[CH-]C#N	307.4